Electron affinities of radicals (calculated, isolated molecules, 298.15 K, ±2 kJ/mol)

radical,anion,electron affinity (kJ/mol)
CS[C]1CNC1=O,CS[C-]1CNC1=O,169
[CH2]C(=O)NC1CN(C=O)CCO1,[CH2-]C(=O)NC1CN(C=O)CCO1,193
[CH2]C(=O)Nc1cccc(OCC=C)c1,C=CCOc1cccc(NC([CH2-])=O)c1,197
CCCC([O])CCC,CCCC([O-])CCC,198
C#Cc1cccc(C(=O)[CH]S)c1,C#Cc1cccc(C(=O)[CH-]S)c1,204
C=C[C](C#N)OC(=O)Cc1ccc([N+](=O)[O-])cc1,C=C[C-](C#N)OC(=O)Cc1ccc([N+](=O)[O-])cc1,212
O=C1[CH]C(F)CCN1c1ccccc1,O=C1[CH-]C(F)CCN1c1ccccc1,224
C#Cc1cccc(C(=O)C[S])c1,C#Cc1cccc(C(=O)C[S-])c1,261
C=CCOc1cccc([N]C(C)=O)c1,C=CCOc1cccc([N-]C(C)=O)c1,264
[CH2]S(=O)(=O)C(=C)C=CC=O,C=C(C=CC=O)S([CH2-])(=O)=O,267
[S]c1nccc2n[nH]nc12,[S-]c1nccc2n[nH]nc12,281
C=CC(C#N)OC(=O)[CH]c1ccc([N+](=O)[O-])cc1,C=CC(C#N)OC(=O)[CH-]c1ccc([N+](=O)[O-])cc1,310
CC(=O)[N]C1CN(C=O)CCO1,CC(=O)[N-]C1CN(C=O)CCO1,312
[C]#Cc1cccc(C(=O)CS)c1,[C-]#Cc1cccc(C(=O)CS)c1,345
Sc1nccc2c1=N[N]N=2,Sc1nccc2n[n-]nc12,378